## Calculated isomers (gas phase, 298.15 K)

### C12H23NO2Si (±0.7 kcal/mol)

isomer: enthalpy above the lowest of these (kcal/mol)
C[Si](C)(C[N+](=O)[O-])[C@H]1CC[C@@H]2CCC[C@H]2C1: 43.2
C[Si](C)(C)[C@H]1C[C@H]2[C@H](/C=N\O)CCC[C@@H]2O1: 30.1
CC(C)c1cnc(CCOC[Si](C)(C)C)o1: 5.3
C[Si](C)(C)[C@]12CC[C@@H](C(N)=O)CO[C@H]1CC2: 0.0

### C9H12N2O2 (±0.2 kcal/mol)

C=C[C@H](CC#N)N/C=C/CC(=O)O: 1.6
C=C[C@H](CC#N)N/C=C\CC(=O)O: 0.0

### C7H7F3S (±0.5 kcal/mol)

FC(F)(F)/C=C/C=C/C=C/S: 18.6
FC(F)(F)[C@@H]1C=C[C@H](S)C=C1: 4.3
FC(F)C[C@H](F)c1cccs1: 0.0

### C8H6ClF (±0.5 kcal/mol)

F/C=C\c1cccc(Cl)c1: 0.7
C=Cc1cc(Cl)ccc1F: 0.5
Fc1ccc(/C=C/Cl)cc1: 0.3
Fc1cccc(/C=C/Cl)c1: 0.0

### C12H16N2O2 (±0.3 kcal/mol)

CC(=O)OCN(C)/C=C\c1ccc(N)cc1: 4.5
CC(=O)OCN(C)/C=C/c1ccc(N)cc1: 0.0

### C11H10N6O7 (±0.3 kcal/mol)

C[C@H](O/C(=C/c1nnn[nH]1)C(=O)Oc1cocc1C(N)=O)[N+](=O)[O-]: 3.3
C[C@H](O/C(=C\c1nnn[nH]1)C(=O)Oc1cocc1C(N)=O)[N+](=O)[O-]: 0.0